# Electron affinities of radicals (calculated, isolated molecules, 298.15 K, from a machine-learned potential, ±0.6 kcal/mol)

radical                       anion                          electron affinity (kcal/mol)
COC(=O)c1cccc(C(=O)[CH]SC)c1  COC(=O)c1cccc(C(=O)[CH-]SC)c1  50.0